Conformers, calculated (gas phase, atoms numbered as in the SMILES, hydrogens last, ±0.1 kcal/mol)

**COc1ccc2cccc(N(C)C)c2c1**

conformer: shape, energy above the lowest (kcal/mol)
- 1: C1-O2-C3-C4 180°; C9-C10-N11-C12 107°, 0.00
- 2: C1-O2-C3-C4 3°; C9-C10-N11-C12 108°, 1.90

**COC(=O)C/N=C(/CB(O)O)OC**

- 1: C1-O2-C3-O4 -1°; O2-C3-C5-N6 -24°; C3-C5-N6-C7 -63°; N6-C7-C8-B9 -1°; C7-C8-B9-O10 -180°; hydrogen bond O11-H···N6 1.81 Å, 0.00
- 2: C1-O2-C3-O4 0°; O2-C3-C5-N6 9°; C3-C5-N6-C7 -178°; N6-C7-C8-B9 -1°; C7-C8-B9-O10 0°; hydrogen bond O10-H···N6 1.82 Å, 0.00
- 3: C1-O2-C3-O4 2°; O2-C3-C5-N6 58°; C3-C5-N6-C7 -177°; N6-C7-C8-B9 1°; C7-C8-B9-O10 91°, 10.16
- 4: C1-O2-C3-O4 3°; O2-C3-C5-N6 73°; C3-C5-N6-C7 -180°; N6-C7-C8-B9 95°; C7-C8-B9-O10 -158°, 10.79

**COC(=O)C/N=C(\CB(O)O)OC**

- 1: C1-O2-C3-O4 -1°; O2-C3-C5-N6 161°; C3-C5-N6-C7 72°; N6-C7-C8-B9 -109°; C7-C8-B9-O10 148°, 0.00
- 2: C1-O2-C3-O4 -1°; O2-C3-C5-N6 163°; C3-C5-N6-C7 77°; N6-C7-C8-B9 123°; C7-C8-B9-O10 -148°, 1.09
- 3: C1-O2-C3-O4 2°; O2-C3-C5-N6 57°; C3-C5-N6-C7 65°; N6-C7-C8-B9 -102°; C7-C8-B9-O10 120°; hydrogen bond O10-H···O4 2.14 Å, 2.37

**C#C/C=C/[C@@H](C=O)SC**

- 1: C3-C4-C5-C6 140°; C4-C5-C6-O7 22°; C4-C5-S8-C9 -55°, 0.00
- 2: C3-C4-C5-C6 -14°; C4-C5-C6-O7 26°; C4-C5-S8-C9 -61°, 0.02
- 3: C3-C4-C5-C6 127°; C4-C5-C6-O7 -142°; C4-C5-S8-C9 173°, 0.04
- 4: C3-C4-C5-C6 18°; C4-C5-C6-O7 -137°; C4-C5-S8-C9 166°, 0.79

**C#C/C=C\[C@@H](C=O)SC**

- 1: C3-C4-C5-C6 146°; C4-C5-C6-O7 22°; C4-C5-S8-C9 -55°, 0.00
- 2: C3-C4-C5-C6 132°; C4-C5-C6-O7 -143°; C4-C5-S8-C9 172°, 0.53
- 3: C3-C4-C5-C6 135°; C4-C5-C6-O7 6°; C4-C5-S8-C9 72°, 0.71
- 4: C3-C4-C5-C6 134°; C4-C5-C6-O7 -124°; C4-C5-S8-C9 66°, 2.00
- 5: C3-C4-C5-C6 146°; C4-C5-C6-O7 3°; C4-C5-S8-C9 142°, 2.68

**O/N=C/[C@@H]1C[C@@H](F)CN1**

- 1: H10-O1-N2-C3 179°; N2-C3-C4-C5 -6°, 0.00
- 2: H10-O1-N2-C3 179°; N2-C3-C4-C5 -123°, 0.09
- 3: H10-O1-N2-C3 -177°; N2-C3-C4-C5 107°, 1.33